Computed bond dissociation enthalpy by substituent (gas phase, 298.15 K, from a machine-learned potential, ±2 kJ/mol):

substituent: molecule, product, bond dissociation enthalpy (kJ/mol)
formyl: O=CCC(=O)OC(=O)C[SiH3], O=[C]CC=O + [O]C(=O)C[SiH3], 375
oxiranyl: O=C(C[SiH3])OC(=O)CC1CO1, [O]C(=O)C[SiH3] + O=[C]CC1CO1, 375
fluoromethyl: O=C(C[SiH3])OC(=O)CCF, [O]C(=O)C[SiH3] + O=[C]CCF, 377
H: CC(=O)OC(=O)C[SiH3], C[C]=O + [O]C(=O)C[SiH3], 375
isopropyl: CC(C)CC(=O)OC(=O)C[SiH3], CC(C)C[C]=O + [O]C(=O)C[SiH3], 376
benzyl: O=C(C[SiH3])OC(=O)CCc1ccccc1, [O]C(=O)C[SiH3] + O=[C]CCc1ccccc1, 382

amino: NCC(Cl)C=O, NCC(Cl)[C]=O + [H], 377
propynyl: CC#CCC(Cl)C=O, CC#CCC(Cl)[C]=O + [H], 379
hydroxy: O=CC(Cl)CO, O=[C]C(Cl)CO + [H], 381
chloromethyl: O=CC(Cl)CCCl, O=[C]C(Cl)CCCl + [H], 384
tert-butyl: CC(C)(C)CC(Cl)C=O, CC(C)(C)CC(Cl)[C]=O + [H], 379
4-chlorophenyl: O=CC(Cl)Cc1ccc(Cl)cc1, O=[C]C(Cl)Cc1ccc(Cl)cc1 + [H], 377
4-cyanophenyl: N#Cc1ccc(CC(Cl)C=O)cc1, N#Cc1ccc(CC(Cl)[C]=O)cc1 + [H], 379
H: CC(Cl)C=O, CC(Cl)[C]=O + [H], 378

substituent: molecule | product | bond dissociation enthalpy (kJ/mol)
ethynyl: C#Cc1cccc(C(N)=O)c1 | C#Cc1[c]ccc(C(N)=O)c1 + [H] | 478
carbamoyl: NC(=O)c1cccc(C(N)=O)c1 | NC(=O)c1[c]ccc(C(N)=O)c1 + [H] | 465
cyano: N#Cc1cccc(C(N)=O)c1 | N#Cc1[c]ccc(C(N)=O)c1 + [H] | 480
chloro: NC(=O)c1cccc(Cl)c1 | NC(=O)c1cc[c]c(Cl)c1 + [H] | 480
methoxycarbonyl: COC(=O)c1cccc(C(N)=O)c1 | COC(=O)c1[c]ccc(C(N)=O)c1 + [H] | 477
benzyl: NC(=O)c1cccc(Cc2ccccc2)c1 | NC(=O)c1cc[c]c(Cc2ccccc2)c1 + [H] | 472
mercapto: NC(=O)c1cccc(S)c1 | NC(=O)c1cc[c]c(S)c1 + [H] | 473
formyl: NC(=O)c1cccc(C=O)c1 | NC(=O)c1cc[c]c(C=O)c1 + [H] | 475
hydroxy: NC(=O)c1cccc(O)c1 | NC(=O)c1cc[c]c(O)c1 + [H] | 478
isopropyl: CC(C)c1cccc(C(N)=O)c1 | CC(C)c1[c]ccc(C(N)=O)c1 + [H] | 470
acetamido: CC(=O)Nc1cccc(C(N)=O)c1 | CC(=O)Nc1[c]ccc(C(N)=O)c1 + [H] | 474
nitro: NC(=O)c1cccc([N+](=O)[O-])c1 | NC(=O)c1cc[c]c([N+](=O)[O-])c1 + [H] | 485
ethyl: CCc1cccc(C(N)=O)c1 | CCc1[c]ccc(C(N)=O)c1 + [H] | 472
methoxy: COc1cccc(C(N)=O)c1 | COc1[c]ccc(C(N)=O)c1 + [H] | 475
acetoxy: CC(=O)Oc1cccc(C(N)=O)c1 | CC(=O)Oc1[c]ccc(C(N)=O)c1 + [H] | 478
phenyl: NC(=O)c1cccc(-c2ccccc2)c1 | NC(=O)c1cc[c]c(-c2ccccc2)c1 + [H] | 472
methylthio: CSc1cccc(C(N)=O)c1 | CSc1[c]ccc(C(N)=O)c1 + [H] | 473
carboxy: NC(=O)c1cccc(C(=O)O)c1 | NC(=O)c1cc[c]c(C(=O)O)c1 + [H] | 477
H: carbamoylbenzene, NC(=O)c1ccccc1 | NC(=O)c1cc[c]cc1 + [H] | 472
amino: NC(=O)c1cccc(N)c1 | NC(=O)c1cc[c]c(N)c1 + [H] | 474
fluoro: NC(=O)c1cccc(F)c1 | NC(=O)c1cc[c]c(F)c1 + [H] | 483
methyl: Cc1cccc(C(N)=O)c1 | Cc1[c]ccc(C(N)=O)c1 + [H] | 472
methylsulfonyl: CS(=O)(=O)c1cccc(C(N)=O)c1 | CS(=O)(=O)c1[c]ccc(C(N)=O)c1 + [H] | 480
trifluoromethyl: NC(=O)c1cccc(C(F)(F)F)c1 | NC(=O)c1cc[c]c(C(F)(F)F)c1 + [H] | 479
aminomethyl: NCc1cccc(C(N)=O)c1 | NCc1[c]ccc(C(N)=O)c1 + [H] | 472
acetyl: CC(=O)c1cccc(C(N)=O)c1 | CC(=O)c1[c]ccc(C(N)=O)c1 + [H] | 469
cyclopropyl: NC(=O)c1cccc(C2CC2)c1 | NC(=O)c1cc[c]c(C2CC2)c1 + [H] | 471
tert-butyl: CC(C)(C)c1cccc(C(N)=O)c1 | CC(C)(C)c1[c]ccc(C(N)=O)c1 + [H] | 467
hydroxymethyl: NC(=O)c1cccc(CO)c1 | NC(=O)c1cc[c]c(CO)c1 + [H] | 472
vinyl: C=Cc1cccc(C(N)=O)c1 | C=Cc1[c]ccc(C(N)=O)c1 + [H] | 470
dimethylamino: CN(C)c1cccc(C(N)=O)c1 | CN(C)c1[c]ccc(C(N)=O)c1 + [H] | 466
bromo: NC(=O)c1cccc(Br)c1 | NC(=O)c1cc[c]c(Br)c1 + [H] | 478